**Bonds broken and formed, calculated (isolated molecules, 298.15 K, bond dissociation enthalpies in kcal/mol, ±0.5 kcal/mol)**

Sc1nc(C2CC2)cs1 + CCl -> C + Sc1nc(C2CC2Cl)cs1: ΔH -5.8 kcal/mol
  broken: H-C in Sc1nc(C2CC2)cs1 108.6, C-Cl in CCl 83.6
  formed: H-C in C 104.7, C-Cl in Sc1nc(C2CC2Cl)cs1 93.3

NC(=O)CN=CCC=O + F -> O=CCC=NCF + NC=O: ΔH 14.9 kcal/mol
  broken: C-C in NC(=O)CN=CCC=O 77.0, F-H in F 136.3
  formed: C-F in O=CCC=NCF 104.6, C-H in NC=O 93.8

Nc1ccc(O)o1 + CCl -> C + Nc1oc(O)cc1Cl: ΔH -3.2 kcal/mol
  broken: H-C in Nc1ccc(O)o1 119.3, C-Cl in CCl 83.6
  formed: H-C in C 104.7, C-Cl in Nc1oc(O)cc1Cl 101.4